Computed enthalpies of isomers (isolated molecules, 298.15 K)

C7H10F4O (±0.2 kcal/mol)

isomer,relative enthalpy (kcal/mol)
FC[C@H]1CC[C@H](OC(F)(F)F)C1,0.0
FC[C@H]1CC[C@@H](OC(F)(F)F)C1,0.2

C5H6F2N2O2 (±0.2 kcal/mol)

isomer,relative enthalpy (kcal/mol)
N[C@H]1C(=O)NC(=O)[C@@H]1C(F)F,0.0
N[C@H]1C(=O)NC(=O)[C@H]1C(F)F,2.9

C5H8O2S (±0.18 kcal/mol)

isomer,relative enthalpy (kcal/mol)
CSCC(=O)/C=C\O,0.0
CSCC(=O)/C=C/O,7.8

C6H8N4O2S (±0.6 kcal/mol)

isomer,relative enthalpy (kcal/mol)
C[C@H]1[C@@H](Oc2nnsn2)[C@@H]1C(N)=O,0.0
O=C(Nc1nnno1)[C@H]1CCCS1,6.6
COC1(C(=O)Nc2nnsn2)CC1,10.5
O=S(=O)(NC1CC1)c1ncncn1,11.2
CN(C/C=N/O)C(=O)c1ncsn1,11.7
CC#Cc1nc(S(=O)(=O)NC)n[nH]1,25.7
Cc1ncc([C@H](O)/C(S)=N/O)nn1,29.6
OC[C@H](S/C=N\O)c1cnncn1,42.2

C7H13ClOSi (±0.5 kcal/mol)

isomer,relative enthalpy (kcal/mol)
C[Si](C)(C)[C@H](C=O)/C=C\Cl,0.0
C=C[C@H]([SiH3])OC/C=C/CCl,58.4

C7H8N4S2 (±0.6 kcal/mol)

isomer,relative enthalpy (kcal/mol)
c1nsc(CCCc2ncns2)n1,0.0
C=CNc1ncc2c(n1)N[C@H](S)S2,6.8

C8H11NO (±0.5 kcal/mol)

isomer,relative enthalpy (kcal/mol)
CCc1cccnc1CO,0.0
C[C@H](N)Oc1ccccc1,0.3
CC(=O)[C@H]1CCC[C@@H]1C#N,0.7
Cc1cncc(CCO)c1,2.1
CCc1ncccc1CO,2.9
CCCC(=N)c1ccco1,16.6
C=CO[C@H](C)/C=C/CC#N,37.0
CC(=O)/C=C/C=N/C1CC1,40.1
CC#CC[C@H](CO)CC#N,40.7
C=CCC#CCNC(C)=O,42.0
C#CC[C@H]1C[C@@H]1NC(C)=O,47.6
C#CN1CC[C@H](C(C)=O)C1,50.8

C13H17F3N4O (±0.3 kcal/mol)

isomer,relative enthalpy (kcal/mol)
C[C@H]1C[C@@H](CCc2cnnnc2)[C@](C(N)=O)(C(F)(F)F)C1,0.0
C[C@H]1C[C@@H](CCc2cnnnc2)[C@@](C(N)=O)(C(F)(F)F)C1,1.2
C[C@H]1C[C@H](CCc2cnnnc2)[C@@](C(N)=O)(C(F)(F)F)C1,1.2
C[C@H]1C[C@H](CCc2cnnnc2)[C@](C(N)=O)(C(F)(F)F)C1,1.4